## Tautomers (computed, gas phase, 298.15 K, machine-learned potential, ±0.4 kcal/mol)

tautomer A,tautomer B,ΔH (A to B) (kcal/mol),ΔG (A to B) (kcal/mol)
CP(C)COC=CO,CP(C)COCC=O,-5.2,-5.6
CS(=O)(=O)COC=CO,CS(=O)(=O)COCC=O,-5.0,-5.4
CS(=O)(=O)COC=[N+]([O-])O,CS(=O)(=O)COC[N+](=O)[O-],-14.5,-14.1
CSCOC=C(O)O,CSCOCC(=O)O,-25.7,-25.1
C=C(O)NCOCSC,CSCOCNC(C)=O,-24.2,-24.8
CSCOCN=C(C)O,CSCOCNC(C)=O,-11.9,-12.2
C[Si](C)(C)COC=C(N)O,C[Si](C)(C)COCC(N)=O,-24.7,-25.1
C[Si](C)(C)COCC(=N)O,C[Si](C)(C)COCC(N)=O,-12.1,-13.1
N#CCOC=[N+]([O-])O,N#CCOC[N+](=O)[O-],-14.4,-14.1
NC(O)=COC=C(O)O,NC(=O)COCC(=O)O,-49.6,-48.5
NC(=O)COC=C(O)O,NC(=O)COCC(=O)O,-22.2,-22.3
NC(O)=COCC(=O)O,NC(=O)COCC(=O)O,-21.8,-21.9
N=C(O)COC=C(O)O,NC(=O)COCC(=O)O,-36.5,-35.8